# Computed conformers of C1NC[C@@H]2OCC[C@@H]2N1 (gas phase, atoms numbered as in the SMILES, hydrogens last, ±0.4 kJ/mol)

| conformer | shape | relative energy (kJ/mol) |
| --- | --- | --- |
| 1 | O5 on C4 axial; C7 on C8 equatorial | 0.00 |
| 2 | O5 on C4 axial; C7 on C8 equatorial | 19.89 |
| 3 | differs in other angles | 22.59 |
| 4 | differs in other angles | 27.71 |